A relaxed molecule: calculated positions (Å); atoms in the order of the SMILES, hydrogens last

# CO/C=C\[C@H](C=O)CCO

Bonds of each atom but hydrogen, with their lengths:
C1: O2 1.420, H11 1.085, H12 1.091, H13 1.090
O2: C1 1.420, C3 1.369
C3: O2 1.369, C4 1.331, H14 1.084
C4: C3 1.331, C5 1.494, H15 1.080
C5: C4 1.494, C6 1.507, C8 1.540, H16 1.095
C6: C5 1.507, O7 1.207, H17 1.106
O7: C6 1.207
C8: C5 1.540, C9 1.521, H18 1.093, H19 1.092
C9: C8 1.521, O10 1.416, H20 1.089, H21 1.093
O10: C9 1.416, H22 0.963

C5 [C@H]: H16, C6, C8 anticlockwise seen from C4
C3=C4 Z: O2 and C5 on the same side

atom x y z
C1 1.953 2.133 1.280
O2 1.019 1.206 0.746
C3 1.577 0.269 -0.082
C4 0.936 -0.849 -0.415
C5 -0.418 -1.219 0.096
C6 -0.542 -2.701 0.341
O7 0.280 -3.529 0.033
C8 -1.566 -0.805 -0.844
C9 -1.657 0.701 -1.038
O10 -1.825 1.393 0.186
H11 1.386 2.849 1.865
H12 2.479 2.653 0.478
H13 2.673 1.624 1.920
H14 2.563 0.514 -0.460
H15 1.431 -1.529 -1.093
H16 -0.604 -0.728 1.057
H17 -1.494 -3.007 0.814
H18 -1.430 -1.283 -1.818
H19 -2.510 -1.163 -0.427
H20 -2.527 0.931 -1.651
H21 -0.771 1.063 -1.565
H22 -0.949 1.479 0.576